Heats of reaction, calculated (gas phase, 298.15 K, machine-learned potential, ±3 kJ/mol)

reaction: reaction enthalpy (kJ/mol), ΔG (kJ/mol)
- C=CCOC(=N)COC(F)(F)F + [H][H] (hydrogen) ⇌ CCCOC(=N)COC(F)(F)F: -133, -96
- C=CCOC(=N)COC(F)(F)F + Br (hydrogen bromide) ⇌ CC(Br)COC(=N)COC(F)(F)F: -84, -35
- CC#CCC(=N)OC + [H][H] (hydrogen) ⇌ CC=CCC(=N)OC: -162, -122
- CC#CCC(=N)OC + [H][H] (hydrogen) ⇌ CC#CCC(N)OC: -51, -17
- CC#CCC(=N)OCC + C (methane) ⇌ C#CCC(=N)OCC + CC (ethane): 30, 30
- CC#CCC(=N)OCC + ClCl (chlorine) ⇌ CC#CCC(=N)OC(C)Cl + Cl (hydrogen chloride): -131, -128
- CC#CCC(=N)OCc1ccccc1 + ClCl (chlorine) ⇌ CC#CCC(=N)OC(Cl)c1ccccc1 + Cl (hydrogen chloride): -126, -124
- CC#CCC(=N)OCc1ccccc1 + ClCl (chlorine) ⇌ N=C(CC#CCCl)OCc1ccccc1 + Cl (hydrogen chloride): -99, -96
- CC#CCOC(=N)CC(N)=O + C (methane) ⇌ CC#CCOC(C)=N + CC(N)=O (acetamide): 10, -7
- CC#CCOC(=N)CC(N)=O + [H][H] (hydrogen) ⇌ CC=CCOC(=N)CC(N)=O: -166, -125
- CC#CCOC(=N)COC(F)(F)F + [H][H] (hydrogen) ⇌ CC=CCOC(=N)COC(F)(F)F: -172, -131
- CC#CCOC(=N)COC(F)(F)F + ClCl (chlorine) ⇌ CC#CCOC(=N)C(Cl)OC(F)(F)F + Cl (hydrogen chloride): -103, -98